# Reaction thermochemistry (calculated, isolated molecules, 298.15 K, machine-learned potential, ±0.7 kcal/mol)

| reaction | type | heat of reaction (kcal/mol) | ΔG (kcal/mol) | log10 K |
| --- | --- | --- | --- | --- |
| N#Cc1cccc(C(N)=O)n1 + nitric acid (O[N+](=O)[O-]) ⇌ N#Cc1cc([N+](=O)[O-])cc(C(N)=O)n1 + water (O) | nitration of the aromatic ring with nitric acid | -24.4 | -23.1 | 16.9 |
| N#Cc1cccc(C=O)n1 + hydroxylamine (NO) ⇌ N#Cc1cccc(C=NO)n1 + water (O) | oxime formation | -14.3 | -12.9 | 9.5 |
| N#Cc1cccc(C=O)n1 + nitric acid (O[N+](=O)[O-]) ⇌ N#Cc1cc([N+](=O)[O-])cc(C=O)n1 + water (O) | nitration of the aromatic ring with nitric acid | -24.2 | -22.9 | 16.8 |
| N#Cc1cccc(CO)n1 ⇌ N#Cc1cccc(C=O)n1 + hydrogen ([H][H]) | loss of hydrogen from the alcohol | 18.1 | 9.6 | -7.1 |
| N#Cc1cccc(Cl)n1 + nitric acid (O[N+](=O)[O-]) ⇌ N#Cc1ccc([N+](=O)[O-])c(Cl)n1 + water (O) | nitration of the aromatic ring with nitric acid | -19.5 | -18.3 | 13.4 |